Conformers, computed (gas phase, atoms numbered as in the SMILES, hydrogens last, ±0.1 kcal/mol)

C=Cc1cscc1CO:

conformer,shape,ΔE (kcal/mol)
1,C1-C2-C3-C4 -160°; C6-C7-C8-O9 105°; C7-C8-O9-H17 -49°,0.00
2,C1-C2-C3-C4 -27°; C6-C7-C8-O9 -115°; C7-C8-O9-H17 52°,0.06
3,C1-C2-C3-C4 32°; C6-C7-C8-O9 -107°; C7-C8-O9-H17 -52°,1.03
4,C1-C2-C3-C4 -28°; C6-C7-C8-O9 -115°; C7-C8-O9-H17 -176°,1.49
5,C1-C2-C3-C4 156°; C6-C7-C8-O9 -101°; C7-C8-O9-H17 178°,1.61

C=Cc1cscc1Cc1ccccc1:

conformer,shape,ΔE (kcal/mol)
1,C1-C2-C3-C4 -29°; C6-C7-C8-C9 -113°; C7-C8-C9-C10 -146°,0.00
2,C1-C2-C3-C4 23°; C6-C7-C8-C9 -116°; C7-C8-C9-C10 -142°,0.28
3,C1-C2-C3-C4 30°; C6-C7-C8-C9 -91°; C7-C8-C9-C10 -88°,1.43
4,C1-C2-C3-C4 29°; C6-C7-C8-C9 -87°; C7-C8-C9-C10 -74°,1.43

C=Cc1cscc1F:

conformer,shape,ΔE (kcal/mol)
1,C1-C2-C3-C4 -180°,0.00
2,C1-C2-C3-C4 -1°,0.53

C=Cc1cscc1S(C)(=O)=O:

conformer,shape,ΔE (kcal/mol)
1,C1-C2-C3-C4 34°; C6-C7-S8-C9 -110°,0.00
2,C1-C2-C3-C4 -159°; C6-C7-S8-C9 -117°,1.51
3,C1-C2-C3-C4 0°; C6-C7-S8-C9 -1°,4.29
4,C1-C2-C3-C4 160°; C6-C7-S8-C9 6°,5.33

C=Cc1cscc1[N+](=O)[O-]:

conformer,shape,ΔE (kcal/mol)
1,C1-C2-C3-C4 -36°; C6-C7-N8-O9 -3°,0.00
2,C1-C2-C3-C4 -154°; C6-C7-N8-O9 -147°,2.87

CC(=O)Nc1cscc1Br:

conformer,shape,ΔE (kcal/mol)
1,C1-C2-N4-C5 177°; C2-N4-C5-C6 1°,0.00
2,C1-C2-N4-C5 0°; C2-N4-C5-C6 0°,4.70
3,C1-C2-N4-C5 -8°; C2-N4-C5-C6 103°,4.90